Conformers, calculated (gas phase, atoms numbered as in the SMILES, hydrogens last, from a machine-learned potential, ±0.1 kcal/mol):

CN(C/C=N\O)[C@]1(OC[C@@H](CN)S(N)(=O)=O)CON(P(C)C)C1

conformer: shape | ΔE (kcal/mol)
- 1: C1-N2-C3-C4 -76°; N2-C3-C4-N5 165°; C4-N5-O6-H30 -179°; C1-N2-C7-O8 175°; N2-C7-O8-C9 -64° | 0.00
- 2: C1-N2-C3-C4 72°; N2-C3-C4-N5 -102°; C4-N5-O6-H30 -179°; C1-N2-C7-O8 66°; N2-C7-O8-C9 57°; hydrogen bond N12-H···O15 2.27 Å | 0.52
- 3: C1-N2-C3-C4 79°; N2-C3-C4-N5 -172°; C4-N5-O6-H30 -180°; C1-N2-C7-O8 -59°; N2-C7-O8-C9 167°; hydrogen bond N12-H···O16 2.30 Å | 1.69
- 4: C1-N2-C3-C4 -65°; N2-C3-C4-N5 100°; C4-N5-O6-H30 178°; C1-N2-C7-O8 -179°; N2-C7-O8-C9 61°; hydrogen bond N12-H···O15 2.23 Å | 3.62
- 5: C1-N2-C3-C4 74°; N2-C3-C4-N5 -162°; C4-N5-O6-H30 179°; C1-N2-C7-O8 -173°; N2-C7-O8-C9 -173°; hydrogen bond N12-H···O16 2.25 Å | 5.43

NC(=O)C/C(O)=C\c1ccc(Cl)cc1

- 1: H15-N1-C2-O3 -3°; N1-C2-C4-C5 -132°; C2-C4-C5-O6 -48°; C4-C5-O6-H19 21°; C5-C7-C8-C9 46°; hydrogen bond O6-H···O3 1.82 Å | 0.00
- 2: H15-N1-C2-O3 1°; N1-C2-C4-C5 -130°; C2-C4-C5-O6 -57°; C4-C5-O6-H19 28°; C5-C7-C8-C9 131°; hydrogen bond O6-H···O3 1.89 Å | 0.32

CO[C@H]1[C@H](S)O[C@]2(CC(=O)[C@H]3CCSCO3)CCC[C@H]12

- 1: C1-O2-C3-C4 75°; C3-C4-S5-H26 176°; O6-C7-C8-C9 -48°; C7-C8-C9-O10 -85°; C8-C9-C11-C12 -120°; C9 on C11 equatorial | 0.00
- 2: C1-O2-C3-C4 72°; C3-C4-S5-H26 -50°; O6-C7-C8-C9 -54°; C7-C8-C9-O10 -81°; C8-C9-C11-C12 -114°; C9 on C11 equatorial | 0.86
- 3: C1-O2-C3-C4 172°; C3-C4-S5-H26 -58°; O6-C7-C8-C9 58°; C7-C8-C9-O10 16°; C8-C9-C11-C12 -158°; C9 on C11 equatorial | 3.52
- 4: C1-O2-C3-C4 81°; C3-C4-S5-H26 -178°; O6-C7-C8-C9 -179°; C7-C8-C9-O10 -13°; C8-C9-C11-C12 65°; C9 on C11 equatorial | 4.46

CO[C@H]1[C@H](S)O[C@@]2(CC(=O)[C@@H]3CCSCO3)CCC[C@H]12

- 1: C1-O2-C3-C4 81°; C3-C4-S5-H26 -61°; O6-C7-C8-C9 58°; C7-C8-C9-O10 65°; C8-C9-C11-C12 112°; C9 on C11 equatorial | 0.00
- 2: C1-O2-C3-C4 81°; C3-C4-S5-H26 -62°; O6-C7-C8-C9 35°; C7-C8-C9-O10 -116°; C8-C9-C11-C12 173°; C9 on C11 equatorial | 0.33
- 3: C1-O2-C3-C4 87°; C3-C4-S5-H26 -52°; O6-C7-C8-C9 11°; C7-C8-C9-O10 -114°; C8-C9-C11-C12 139°; C9 on C11 equatorial | 0.78
- 4: C1-O2-C3-C4 172°; C3-C4-S5-H26 87°; O6-C7-C8-C9 36°; C7-C8-C9-O10 -118°; C8-C9-C11-C12 174°; C9 on C11 equatorial | 3.09
- 5: C1-O2-C3-C4 75°; C3-C4-S5-H26 177°; O6-C7-C8-C9 59°; C7-C8-C9-O10 16°; C8-C9-C11-C12 117° | 4.90